Conformers of O=C(O)C/C(=C\B(O)O)C1CC1 (computed, isolated molecules, atoms numbered as in the SMILES, hydrogens last, from a machine-learned potential, ±0.1 kcal/mol)

conformer,shape,ΔE (kcal/mol)
1,O1-C2-O3-H13 -1°; O1-C2-C4-C5 2°; C2-C4-C5-C6 83°; C5-C6-B7-O8 -179°; C6-B7-O8-H17 0°,0.00
2,O1-C2-O3-H13 0°; O1-C2-C4-C5 115°; C2-C4-C5-C6 122°; C5-C6-B7-O8 5°; C6-B7-O8-H17 -179°,0.57
3,O1-C2-O3-H13 0°; O1-C2-C4-C5 115°; C2-C4-C5-C6 122°; C5-C6-B7-O8 -176°; C6-B7-O8-H17 180°,3.28